# Deprotonation enthalpies, computed (gas phase, 298.15 K, ±0.5 kcal/mol)

## CC(=O)NC=C[N+](=O)[O-]

ion formed: atom; deprotonation enthalpy (kcal/mol)
- CC(=O)[N-]C=C[N+](=O)[O-]: N; 334.5
- [CH2-]C(=O)NC=C[N+](=O)[O-]: C; 348.5

## CC(=O)CC(=O)OO

- CC(=O)[CH-]C(=O)OO: C; 331.2
- CC(=O)CC(=O)O[O-]: O; 339.6
- [CH2-]C(=O)CC(=O)OO: C; 354.7

## C#CCC(=O)CO

- C#C[CH-]C(=O)CO: C; 340.1
- C#CCC(=O)[CH-]O: C; 356.7
- C#CCC(=O)C[O-]: O; 363.1
- [C-]#CCC(=O)CO: C; 364.8

## CC(=O)NC1CCO1

- CC(=O)[N-]C1CCO1: N; 354.9
- [CH2-]C(=O)NC1CCO1: C; 371.1